## Dissociation curves, calculated (gas phase, molecules kept rigid in the shapes that they have in contact, zero with the same shapes far apart, from a machine-learned potential, ±0.4 kJ/mol)

### CBP(C)C and Oc1ccccc1 (phenol), P···H

distance (Å),interaction energy (kJ/mol)
2.08,-19
2.28,-31
2.48,-34
2.68,-33
2.88,-29
3.18,-23
3.48,-17
3.98,-11
4.48,-7
5.48,-3
6.48,-1
8.48,0

### S (hydrogen sulfide) and NN (hydrazine), S···N

distance (Å),interaction energy (kJ/mol)
3.05,-8
3.25,-17
3.45,-19
3.65,-18
3.85,-16
4.15,-12
4.45,-9
4.95,-5
5.45,-3
6.45,-1
7.45,-1
9.45,0